# Bonds broken and formed, computed (gas phase, 298.15 K, bond dissociation enthalpies in kcal/mol, ±0.5 kcal/mol)

CCN1CCN(C(C)(C)C)CC1 + Br → CC(C)(C)N1CCN(CCBr)CC1 + [H][H]
Broken: C-H in CCN1CCN(C(C)(C)C)CC1 101.0, Br-H in Br 87.2
Formed: C-Br in CC(C)(C)N1CCN(CCBr)CC1 70.5, H-H in [H][H] 104.1
ΔH = 188.2 - 174.6 = 13.6 kcal/mol

ClCCCC(Cl)CCl + Cl → ClCCCl + CC(Cl)CCl
Broken: C-C in ClCCCC(Cl)CCl 89.6, Cl-H in Cl 103.0
Formed: C-Cl in ClCCCl 83.6, C-H in CC(Cl)CCl 102.1
ΔH = 192.6 - 185.7 = 6.9 kcal/mol